Vibrations (calculated, gas phase, harmonic)

**COc1ccc(F)[nH]1, C5H6FNO**

Harmonic vibrations (cm^-1): 84, 196, 220, 241, 306, 348, 366, 519, 595, 646, 664, 692, 732, 786, 983, 1015, 1054, 1091, 1189, 1209, 1240, 1261, 1290, 1464, 1480, 1497, 1500, 1519, 1627, 1663, 3028, 3097, 3167, 3272, 3284, 3694
Zero-point energy: 67.2 kcal/mol
Entropy at 298.15 K (vibrations below 60 cm^-1 counted as 60): 354.5 J/(mol K)
Rotational constants (GHz): 6.464, 1.275, 1.072

**CC(=O)NCC#CCOC(C)=O, C8H11NO3**

Harmonic vibrations (cm^-1): 15, 28, 32, 52, 59, 80, 89, 141, 163, 202, 269, 296, 306, 375, 385, 409, 499, 554, 605, 618, 631, 680, 797, 851, 987, 992, 1004, 1007, 1051, 1062, 1069, 1073, 1131, 1184, 1258, 1266, 1272, 1311, 1381, 1399, 1411, 1419, 1481, 1481, 1484, 1488, 1493, 1510, 1544, 1742, 1806, 2325, 3054, 3059, 3068, 3085, 3085, 3144, 3144, 3146, 3148, 3184, 3660
Zero-point energy: 115.1 kcal/mol
Entropy at 298.15 K (vibrations below 60 cm^-1 counted as 60): 510.7 J/(mol K)
Rotational constants (GHz): 1.756, 0.345, 0.308

**NCC(=O)OCCC(=O)O, C5H9NO4**

Harmonic vibrations (cm^-1): 30, 39, 55, 62, 147, 157, 219, 263, 300, 318, 447, 512, 531, 576, 624, 668, 710, 824, 875, 913, 923, 966, 1018, 1060, 1109, 1162, 1177, 1192, 1236, 1247, 1289, 1326, 1391, 1396, 1420, 1444, 1461, 1471, 1510, 1682, 1801, 1825, 3063, 3064, 3082, 3108, 3121, 3140, 3512, 3588, 3769
Zero-point energy: 95.5 kcal/mol
Entropy at 298.15 K (vibrations below 60 cm^-1 counted as 60): 440.9 J/(mol K)
Rotational constants (GHz): 3.050, 0.576, 0.540